**Electron affinities of radicals, calculated (gas phase, 298.15 K, from a machine-learned potential, ±0.5 kcal/mol)**

radical: anion; electron affinity (kcal/mol)
- [O]B(O)Cc1nc(C(F)F)no1: [O-]B(O)Cc1nc(C(F)F)no1; 82.0
- C=C[C]1CC(S(C)(=O)=O)OC1=O: C=C[C-]1CC(S(C)(=O)=O)OC1=O; 56.6
- C=CC1C[C](S(C)(=O)=O)OC1=O: C=CC1C[C-](S(C)(=O)=O)OC1=O; 53.0
- [CH2]S(=O)(=O)C1CC(C=C)C(=O)O1: C=CC1CC(S([CH2-])(=O)=O)OC1=O; 63.8
- [NH]c1cccc2cc(-c3ccccc3)[nH]c12: [NH-]c1cccc2cc(-c3ccccc3)[nH]c12; 39.9
- Nc1cccc2c1[N]C(c1ccccc1)=C2: Nc1cccc2cc(-c3ccccc3)[n-]c12; 58.4
- NCCN=CC[S]: NCCN=CC[S-]; 57.0